Hydrogenation of the C#C bond to C=C with [H][H] by substituent (calculated, isolated molecules, 298.15 K, from a machine-learned potential, ±0.6 kcal/mol):

{"substituent": "nitro", "molecule": "O=[N+]([O-])CC#CC[N+](=O)[O-]", "product": "O=[N+]([O-])CC=CC[N+](=O)[O-]", "reaction_enthalpy_kcal_per_mol": -46.0}
{"substituent": "methylthio", "molecule": "CSCC#CC[N+](=O)[O-]", "product": "CSCC=CC[N+](=O)[O-]", "reaction_enthalpy_kcal_per_mol": -43.9}
{"substituent": "methoxy", "molecule": "COCC#CC[N+](=O)[O-]", "product": "COCC=CC[N+](=O)[O-]", "reaction_enthalpy_kcal_per_mol": -44.2}
{"substituent": "formyl", "molecule": "O=CCC#CC[N+](=O)[O-]", "product": "O=CCC=CC[N+](=O)[O-]", "reaction_enthalpy_kcal_per_mol": -44.3}
{"substituent": "dimethylamino", "molecule": "CN(C)CC#CC[N+](=O)[O-]", "product": "CN(C)CC=CC[N+](=O)[O-]", "reaction_enthalpy_kcal_per_mol": -43.1}
{"substituent": "trifluoromethyl", "molecule": "O=[N+]([O-])CC#CCC(F)(F)F", "product": "O=[N+]([O-])CC=CCC(F)(F)F", "reaction_enthalpy_kcal_per_mol": -44.6}
{"substituent": "acetamido", "molecule": "CC(=O)NCC#CC[N+](=O)[O-]", "product": "CC(=O)NCC=CC[N+](=O)[O-]", "reaction_enthalpy_kcal_per_mol": -44.7}
{"substituent": "carbamoyl", "molecule": "NC(=O)CC#CC[N+](=O)[O-]", "product": "NC(=O)CC=CC[N+](=O)[O-]", "reaction_enthalpy_kcal_per_mol": -41.5}